Calculated positions (pm), relaxed positions (pm), forces (nN, ±0.014) and work on the way back, half of force times distance (zJ), a distorted molecule. Atoms in the order of the SMILES, hydrogens last

NC(=O)BCc1cccs1

Positions:
N1 291.2 -71.3 31.3
C2 185.8 -101.9 58.2
O3 148.2 -130.7 184.4
B4 63.0 -105.1 -65.8
C5 -76.5 -175.1 -30.8
C6 -109.4 -8.8 -10.5
C7 -103.9 70.4 63.2
C8 -121.6 196.3 46.9
C9 -194.8 202.1 -79.9
S10 -207.0 46.5 -174.0
H11 321.2 -51.2 -63.7
H12 353.7 -72.8 96.5
H13 99.9 -75.7 -156.4
H14 -90.5 -205.6 56.4
H15 -132.1 -219.1 -120.1
H16 -53.3 51.5 163.8
H17 -128.0 286.7 117.6
H18 -239.2 297.1 -130.6

Relaxed positions:
N1 295.0 -65.9 30.5
C2 166.6 -97.8 62.7
O3 134.4 -121.4 178.7
B4 65.1 -107.1 -61.0
C5 -77.3 -162.9 -36.0
C6 -119.4 -18.5 -26.6
C7 -91.7 71.2 74.6
C8 -136.9 202.6 45.9
C9 -196.0 211.8 -77.0
S10 -197.2 61.5 -158.4
H11 319.6 -40.7 -63.3
H12 364.2 -60.5 103.2
H13 99.0 -70.8 -169.3
H14 -91.2 -214.2 58.7
H15 -127.1 -213.1 -118.1
H16 -41.8 41.0 165.4
H17 -125.9 286.2 113.1
H18 -239.4 298.8 -123.2

Forces:
N1 21.023 7.714 -15.001
C2 -34.204 -8.795 11.238
O3 2.227 1.486 -6.412
B4 -2.173 -5.213 12.198
C5 3.203 9.225 -13.004
C6 -5.183 -40.478 -37.763
C7 10.078 22.160 39.171
C8 -9.002 14.707 -7.249
C9 -0.067 3.468 -1.078
S10 2.933 3.737 6.113
H11 -0.218 -0.032 0.754
H12 8.148 0.112 7.655
H13 2.565 3.103 -9.288
H14 -1.572 -5.603 11.617
H15 0.654 1.361 2.638
H16 -0.648 -0.991 -1.579
H17 0.822 -3.013 -1.819
H18 1.412 -2.948 1.811

Work:
N1 67
C2 336
O3 10
B4 32
C5 89
C6 526
C7 294
C8 119
C9 15
S10 90
H11 0
H12 69
H13 66
H14 38
H15 8
H16 0
H17 6
H18 4

Sum of the work: 1769 zJ. Energy above the relaxed shape: 1590 zJ